## Isomers (calculated, gas phase, 298.15 K, machine-learned potential, ±1.1 kJ/mol)

### C7H13NOS

isomer: ΔH relative to the lowest isomer listed (kJ/mol)
C=C[C@@H](CO)S/C=C\CN: 0
C=C[C@@H](CO)S/C=C/CN: 2

### C4H6N2O

OCc1ncc[nH]1: 0
CN(C=O)CC#N: 18
N#CCC/N=C/O: 28
OCc1ccn[nH]1: 53
OCc1cn[nH]c1: 61
C#CCNC(N)=O: 84
N#CC[C@@H]1O[C@H]1N: 108
CC[C@@H](C#N)N=O: 236